## Computed isomers of C7H7F3O4 (gas phase, 298.15 K, from a machine-learned potential, ±0.6 kcal/mol)

isomer,relative enthalpy (kcal/mol)
COC(=O)[C@@H]1COC(=O)[C@H]1C(F)(F)F,0.0
CC(=O)OC(=O)CCC(=O)C(F)(F)F,3.4
C=C[C@@H](OC(=O)CC(F)(F)F)C(=O)O,5.8
C=C[C@@H](O/C=C/C(=O)O)OC(F)(F)F,29.4